# Conformers, calculated (isolated molecules, atoms numbered as in the SMILES, hydrogens last, ±0.4 kJ/mol)

## C=CCN/C=C\F

{"conformer": "1", "shape": "C1-C2-C3-N4 0°; C2-C3-N4-C5 -73°; C3-N4-C5-C6 150°", "energy_above_the_lowest_kj_per_mol": 0.00}
{"conformer": "2", "shape": "C1-C2-C3-N4 -123°; C2-C3-N4-C5 -171°; C3-N4-C5-C6 -146°", "energy_above_the_lowest_kj_per_mol": 0.97}
{"conformer": "3", "shape": "C1-C2-C3-N4 7°; C2-C3-N4-C5 -170°; C3-N4-C5-C6 -145°", "energy_above_the_lowest_kj_per_mol": 2.39}
{"conformer": "4", "shape": "C1-C2-C3-N4 -120°; C2-C3-N4-C5 179°; C3-N4-C5-C6 23°", "energy_above_the_lowest_kj_per_mol": 7.62}
{"conformer": "5", "shape": "C1-C2-C3-N4 -119°; C2-C3-N4-C5 -66°; C3-N4-C5-C6 -22°", "energy_above_the_lowest_kj_per_mol": 7.70}

## C[C@H]1C[C@H](C=O)[C@H]2CN(B(O)O)[C@H]21

{"conformer": "1", "shape": "C3-C4-C5-O6 -111°; C8-N9-B10-O11 -166°; N9-B10-O11-H25 -3°; N9-B10-O12-H26 178°", "energy_above_the_lowest_kj_per_mol": 0.00}
{"conformer": "2", "shape": "C3-C4-C5-O6 -116°; C8-N9-B10-O11 -163°; N9-B10-O11-H25 -180°; N9-B10-O12-H26 0°", "energy_above_the_lowest_kj_per_mol": 0.85}
{"conformer": "3", "shape": "C3-C4-C5-O6 -115°; C8-N9-B10-O11 16°; N9-B10-O11-H25 180°; N9-B10-O12-H26 -179°", "energy_above_the_lowest_kj_per_mol": 9.10}
{"conformer": "4", "shape": "C3-C4-C5-O6 120°; C8-N9-B10-O11 7°; N9-B10-O11-H25 0°; N9-B10-O12-H26 180°", "energy_above_the_lowest_kj_per_mol": 19.15}
{"conformer": "5", "shape": "C3-C4-C5-O6 117°; C8-N9-B10-O11 -173°; N9-B10-O11-H25 178°; N9-B10-O12-H26 178°", "energy_above_the_lowest_kj_per_mol": 27.38}

## C[C@H]1C[C@H](C=O)[C@H]2CN(B(O)O)[C@@H]21

{"conformer": "1", "shape": "C3-C4-C5-O6 -9°; C8-N9-B10-O11 -18°; N9-B10-O11-H25 -176°; N9-B10-O12-H26 0°", "energy_above_the_lowest_kj_per_mol": 0.00}
{"conformer": "2", "shape": "C3-C4-C5-O6 123°; C8-N9-B10-O11 -18°; N9-B10-O11-H25 -176°; N9-B10-O12-H26 0°", "energy_above_the_lowest_kj_per_mol": 0.24}
{"conformer": "3", "shape": "C3-C4-C5-O6 122°; C8-N9-B10-O11 -17°; N9-B10-O11-H25 -177°; N9-B10-O12-H26 178°", "energy_above_the_lowest_kj_per_mol": 7.45}

## C[C@H]1C[C@H](C=O)[C@@H]2CN(B(O)O)[C@H]21

{"conformer": "1", "shape": "C3-C4-C5-O6 -7°; C8-N9-B10-O11 -165°; N9-B10-O11-H25 1°; N9-B10-O12-H26 177°", "energy_above_the_lowest_kj_per_mol": 0.00}
{"conformer": "2", "shape": "C3-C4-C5-O6 -7°; C8-N9-B10-O11 -165°; N9-B10-O11-H25 -178°; N9-B10-O12-H26 -2°", "energy_above_the_lowest_kj_per_mol": 1.19}
{"conformer": "3", "shape": "C3-C4-C5-O6 -126°; C8-N9-B10-O11 17°; N9-B10-O11-H25 -3°; N9-B10-O12-H26 -178°", "energy_above_the_lowest_kj_per_mol": 2.72}
{"conformer": "4", "shape": "C3-C4-C5-O6 -7°; C8-N9-B10-O11 -170°; N9-B10-O11-H25 -179°; N9-B10-O12-H26 176°", "energy_above_the_lowest_kj_per_mol": 8.82}
{"conformer": "5", "shape": "C3-C4-C5-O6 -124°; C8-N9-B10-O11 -171°; N9-B10-O11-H25 180°; N9-B10-O12-H26 175°", "energy_above_the_lowest_kj_per_mol": 12.37}

## C[C@H]1C[C@H](C=O)[C@@H]2CN(B(O)O)[C@@H]21

{"conformer": "1", "shape": "C3-C4-C5-O6 -10°; C8-N9-B10-O11 -180°; N9-B10-O11-H25 180°; N9-B10-O12-H26 -1°", "energy_above_the_lowest_kj_per_mol": 0.00}
{"conformer": "2", "shape": "C3-C4-C5-O6 -4°; C8-N9-B10-O11 -2°; N9-B10-O11-H25 -179°; N9-B10-O12-H26 0°", "energy_above_the_lowest_kj_per_mol": 2.56}
{"conformer": "3", "shape": "C3-C4-C5-O6 -133°; C8-N9-B10-O11 -180°; N9-B10-O11-H25 -178°; N9-B10-O12-H26 -179°", "energy_above_the_lowest_kj_per_mol": 9.21}
{"conformer": "4", "shape": "C3-C4-C5-O6 125°; C8-N9-B10-O11 178°; N9-B10-O11-H25 -178°; N9-B10-O12-H26 -179°", "energy_above_the_lowest_kj_per_mol": 10.60}

## CC(=O)O[C@H]1CCC(=O)O1

{"conformer": "1", "shape": "C1-C2-O4-C5 175°; C2-O4-C5-C6 162°", "energy_above_the_lowest_kj_per_mol": 0.00}
{"conformer": "2", "shape": "C1-C2-O4-C5 179°; C2-O4-C5-C6 85°", "energy_above_the_lowest_kj_per_mol": 1.36}
{"conformer": "3", "shape": "C1-C2-O4-C5 -177°; C2-O4-C5-C6 -58°", "energy_above_the_lowest_kj_per_mol": 5.03}
{"conformer": "4", "shape": "C1-C2-O4-C5 176°; C2-O4-C5-C6 161°", "energy_above_the_lowest_kj_per_mol": 6.20}
{"conformer": "5", "shape": "C1-C2-O4-C5 177°; C2-O4-C5-C6 81°", "energy_above_the_lowest_kj_per_mol": 9.02}